## Computed proton affinities of S=C=NCc1ccncc1 (gas phase, 298.15 K, from a machine-learned potential, ±0.5 kcal/mol)

ion formed          atom  proton affinity (kcal/mol)
S=C=NCc1cc[nH+]cc1  N     222.8
S=C=[NH+]Cc1ccncc1  N     191.1
[SH+]=C=NCc1ccncc1  S     188.7